Calculated proton affinities of Clc1nc(C=Nc2cccc3cncnc23)n[nH]1 (isolated molecules, 298.15 K, ±3 kJ/mol):

ion formed: atom, proton affinity (kJ/mol)
Clc1nc(C=[NH+]c2cccc3cncnc23)n[nH]1: N, 971
Clc1nc(C=Nc2cccc3cnc[nH+]c23)n[nH]1: N, 968
Clc1nc(C=Nc2cccc3c[nH+]cnc23)n[nH]1: N, 942
Clc1[nH]nc(C=Nc2cccc3cncnc23)[nH+]1: N, 921
Clc1nc(C=Nc2cccc3cncnc23)[nH+][nH]1: N, 885